**Calculated proton affinities of C1NC2OCOC2O1 (gas phase, 298.15 K, ±0.02 eV)**

{"ion_formed": "C1[NH2+]C2OCOC2O1", "atom": "N", "proton_affinity_ev": 9.157}
{"ion_formed": "C1OC2NC[OH+]C2O1", "atom": "O", "proton_affinity_ev": 8.272}
{"ion_formed": "C1NC2OC[OH+]C2O1", "atom": "O", "proton_affinity_ev": 8.266}